Reaction enthalpies from bond strengths, calculated (isolated molecules, 298.15 K, bond dissociation enthalpies in kJ/mol, ±3 kJ/mol)

CC1CCC(CCO)(CCCc2ccccc2)N1 + ClCl (chlorine) → Cl (hydrogen chloride) + CC1CCC(CCCc2ccccc2)(CC(O)Cl)N1: ΔH -145 kJ/mol
  broken: H-C in CC1CCC(CCO)(CCCc2ccccc2)N1 392, Cl-Cl in ClCl (chlorine) 242
  formed: H-Cl in Cl (hydrogen chloride) 431, C-Cl in CC1CCC(CCCc2ccccc2)(CC(O)Cl)N1 348